**Calculated enthalpies of isomers of C11H10F2O (gas phase, 298.15 K, ±0.2 kcal/mol)**

| isomer | relative enthalpy (kcal/mol) |
| --- | --- |
| C=C(CO/C=C\F)c1ccc(F)cc1 | 0.0 |
| C=C(CO/C=C/F)c1ccc(F)cc1 | 0.7 |